## Geometry (computed, gas phase, Å, at the energy minimum)

### Br/C=C/C=C/C=C/Cc1ccccc1, C13H13Br

27
Br/C=C/C=C/C=C/Cc1ccccc1
Br -2.306 1.277 -6.591
C -2.092 0.947 -4.753
C -0.892 0.775 -4.192
C -0.719 0.523 -2.778
C 0.490 0.350 -2.208
C 0.690 0.097 -0.798
C 1.906 -0.070 -0.256
C 2.195 -0.334 1.195
C 0.971 -0.414 2.064
C 0.311 -1.627 2.252
C -0.846 -1.695 3.022
C -1.358 -0.545 3.614
C -0.706 0.670 3.433
C 0.450 0.733 2.662
H -3.024 0.913 -4.209
H -0.002 0.825 -4.808
H -1.611 0.473 -2.162
H 1.376 0.400 -2.833
H -0.192 0.045 -0.169
H 2.774 -0.011 -0.906
H 2.762 -1.266 1.272
H 2.859 0.451 1.567
H 0.705 -2.523 1.791
H -1.344 -2.644 3.161
H -2.255 -0.597 4.214
H -1.096 1.567 3.893
H 0.954 1.680 2.521

Rotational constants (GHz): 1.297, 0.115, 0.110

### Br/C=C/C=C/C=C\Cc1ccccc1, C13H13Br

27
Br/C=C/C=C/C=C\Cc1ccccc1
Br -3.389 5.130 3.398
C -2.717 4.529 1.751
C -1.855 3.512 1.653
C -1.333 3.059 0.383
C -0.452 2.045 0.265
C 0.072 1.604 -1.010
C 0.961 0.616 -1.209
C 1.591 -0.250 -0.161
C 1.208 -1.703 -0.331
C -0.135 -2.082 -0.298
C -0.499 -3.413 -0.450
C 0.476 -4.387 -0.645
C 1.815 -4.019 -0.684
C 2.176 -2.683 -0.528
H -3.089 5.084 0.903
H -1.523 3.003 2.550
H -1.673 3.574 -0.510
H -0.123 1.543 1.167
H -0.300 2.134 -1.880
H 1.247 0.390 -2.230
H 1.311 0.085 0.838
H 2.677 -0.164 -0.229
H -0.897 -1.324 -0.160
H -1.543 -3.692 -0.420
H 0.193 -5.423 -0.766
H 2.579 -4.768 -0.838
H 3.221 -2.401 -0.559

Rotational constants (GHz): 1.422, 0.111, 0.107